**Isomers, computed (gas phase, 298.15 K)**

C7H13NO3S (±0.5 kcal/mol):

isomer: relative enthalpy (kcal/mol)
- CC(=O)/C=C/N(C)CS(C)(=O)=O: 0.0
- CN(/C=C/CC(=O)O)C[S@](C)=O: 3.8
- COC(=O)/C=C/N(C)C[S@](C)=O: 7.2
- CN(C)/C=C/[C@H](C=O)S(C)(=O)=O: 13.0
- C=CO[C@H](/C=C/S(C)(=O)=O)CN: 23.7

C5H8O2 (±0.17 kcal/mol):

- C/C=C/OCC=O: 0.0
- C/C=C\OCC=O: 1.2

C10H19F2N4O2PSi (±0.3 kcal/mol):

- COc1[nH]nnc1C(F)(F)[Si@](C)(C/C=N\O)CP(C)C: 0.0
- COc1[nH]nnc1C(F)(F)[Si@](C)(C/C=N/O)CP(C)C: 1.7

C9H10O3S (±0.2 kcal/mol):

- COC(=O)/C=C/OCc1cccs1: 0.0
- COC(=O)/C=C\OCc1cccs1: 4.4